Calculated electron affinities of radicals (isolated molecules, 298.15 K, machine-learned potential, ±0.5 kcal/mol):

| radical | anion | electron affinity (kcal/mol) |
| --- | --- | --- |
| NC(=O)[CH]NCF | NC(=O)[CH-]NCF | 32.3 |
| CN(C)C1=CC=C(S)[N]1 | CN(C)c1ccc(S)[n-]1 | 38.0 |
| CN(C)c1ccc([S])[nH]1 | CN(C)c1ccc([S-])[nH]1 | 38.2 |
| [N-]=[N+]=CCCC[CH]C(=O)O | [N-]=[N+]=CCCC[CH-]C(=O)O | 43.1 |
| C#Cc1nc(S([CH2])(=O)=O)co1 | C#Cc1nc(S([CH2-])(=O)=O)co1 | 62.2 |
| [NH]C(=O)CNCF | [NH-]C(=O)CNCF | 72.8 |
| CC(C)c1nc(S(=O)(=O)[N]c2cccnc2)cs1 | CC(C)c1nc(S(=O)(=O)[N-]c2cccnc2)cs1 | 78.6 |
| [N-]=[N+]=CCCCCC([O])=O | [N-]=[N+]=CCCCCC(=O)[O-] | 81.9 |
| [O]C(=O)c1c[nH]c(Br)n1 | O=C([O-])c1c[nH]c(Br)n1 | 82.1 |
| O=C(O)C1=C[N]C(Br)=N1 | O=C(O)c1c[n-]c(Br)n1 | 88.9 |
| [C]#Cc1nc(S(C)(=O)=O)co1 | [C-]#Cc1nc(S(C)(=O)=O)co1 | 94.9 |